**Torsional energies (computed, gas phase, the rest relaxed at each angle, atoms numbered as in the SMILES, hydrogens last, from a machine-learned potential, ±0.1 kcal/mol)**

C#CCc1nccc(-c2ccncc2)n1:

C7-C8-C9-C10 angle (degrees)  energy (kcal/mol)
0                             0.2
15                            0.0
30                            0.1
45                            0.8
60                            2.1
75                            3.4
90                            4.0
105                           3.4
120                           2.0
135                           0.7
150                           0.1
165                           0.0
180                           0.1
195                           0.0
210                           0.1
225                           0.7
240                           2.0
255                           3.4
270                           4.0
285                           3.4
300                           2.1
315                           0.8
330                           0.1
345                           0.0

O=C(O)[C@@H]1CC1=O:

O1-C2-C4-C5 angle (degrees)  energy (kcal/mol)
0                            0.3
15                           0.0
30                           0.4
45                           1.2
60                           2.3
75                           3.5
90                           4.6
105                          5.5
120                          5.7
135                          5.3
150                          4.1
165                          2.7
180                          1.6
195                          1.0
210                          1.0
225                          1.4
240                          2.2
255                          3.3
270                          4.5
285                          5.3
300                          5.2
315                          4.2
330                          2.6
345                          1.2

O=C1OCC[C@@H]1[C@@H]1CO1:

C5-C6-C7-C8 angle (degrees)  energy (kcal/mol)
0                            2.4
15                           0.7
30                           0.0
45                           0.2
60                           1.0
75                           1.8
90                           2.2
105                          1.8
120                          1.0
135                          0.3
150                          0.0
165                          0.3
180                          1.1
195                          2.3
210                          3.1
225                          3.1
240                          2.9
255                          3.0
270                          3.7
285                          4.9
300                          6.3
315                          7.1
330                          6.5
345                          4.7